## Calculated conformers (isolated molecules, atoms numbered as in the SMILES, hydrogens last, ±0.1 kcal/mol)

### COCc1ccc(Cl)c(C(=O)[C@@H]2CC[C@@H]3NCC[C@@H]32)c1

{"conformer": "1", "shape": "C1-O2-C3-C4 70°; O2-C3-C4-C5 42°; C7-C9-C10-O11 -143°; C9-C10-C12-C13 166°", "relative_energy_kcal_per_mol": 0.00}
{"conformer": "2", "shape": "C1-O2-C3-C4 -179°; O2-C3-C4-C5 9°; C7-C9-C10-O11 -144°; C9-C10-C12-C13 166°", "relative_energy_kcal_per_mol": 0.27}
{"conformer": "3", "shape": "C1-O2-C3-C4 -70°; O2-C3-C4-C5 150°; C7-C9-C10-O11 -142°; C9-C10-C12-C13 166°", "relative_energy_kcal_per_mol": 0.45}
{"conformer": "4", "shape": "C1-O2-C3-C4 -68°; O2-C3-C4-C5 138°; C7-C9-C10-O11 -142°; C9-C10-C12-C13 165°", "relative_energy_kcal_per_mol": 0.50}
{"conformer": "5", "shape": "C1-O2-C3-C4 176°; O2-C3-C4-C5 150°; C7-C9-C10-O11 44°; C9-C10-C12-C13 175°", "relative_energy_kcal_per_mol": 1.00}

### COCc1ccc(Cl)c(C(=O)[C@@H]2CC[C@H]3NCC[C@@H]32)c1

{"conformer": "1", "shape": "C1-O2-C3-C4 69°; O2-C3-C4-C5 49°; C7-C9-C10-O11 43°; C9-C10-C12-C13 -165°", "relative_energy_kcal_per_mol": 0.00}
{"conformer": "2", "shape": "C1-O2-C3-C4 71°; O2-C3-C4-C5 -147°; C7-C9-C10-O11 140°; C9-C10-C12-C13 -123°", "relative_energy_kcal_per_mol": 0.19}
{"conformer": "3", "shape": "C1-O2-C3-C4 -178°; O2-C3-C4-C5 34°; C7-C9-C10-O11 143°; C9-C10-C12-C13 -125°", "relative_energy_kcal_per_mol": 0.23}
{"conformer": "4", "shape": "C1-O2-C3-C4 -68°; O2-C3-C4-C5 127°; C7-C9-C10-O11 141°; C9-C10-C12-C13 -124°", "relative_energy_kcal_per_mol": 0.33}
{"conformer": "5", "shape": "C1-O2-C3-C4 179°; O2-C3-C4-C5 -9°; C7-C9-C10-O11 43°; C9-C10-C12-C13 -164°", "relative_energy_kcal_per_mol": 0.35}

### CC#C[C@@](O)(C#N)CP(C)C

{"conformer": "1", "shape": "C3-C4-O5-H15 -170°; C3-C4-C8-P9 176°; C4-C8-P9-C10 99°", "relative_energy_kcal_per_mol": 0.00}
{"conformer": "2", "shape": "C3-C4-O5-H15 -67°; C3-C4-C8-P9 64°; C4-C8-P9-C10 157°", "relative_energy_kcal_per_mol": 0.32}
{"conformer": "3", "shape": "C3-C4-O5-H15 47°; C3-C4-C8-P9 62°; C4-C8-P9-C10 91°", "relative_energy_kcal_per_mol": 0.43}
{"conformer": "4", "shape": "C3-C4-O5-H15 53°; C3-C4-C8-P9 178°; C4-C8-P9-C10 168°", "relative_energy_kcal_per_mol": 0.88}
{"conformer": "5", "shape": "C3-C4-O5-H15 43°; C3-C4-C8-P9 53°; C4-C8-P9-C10 160°", "relative_energy_kcal_per_mol": 1.38}

### FC(F)(F)c1ccc(/C=C(/Br)C2CC2)cc1

{"conformer": "1", "shape": "F1-C2-C5-C6 174°; C7-C8-C9-C10 37°; C9-C10-C12-C13 111°", "relative_energy_kcal_per_mol": 0.00}
{"conformer": "2", "shape": "F1-C2-C5-C6 76°; C7-C8-C9-C10 -38°; C9-C10-C12-C13 -42°", "relative_energy_kcal_per_mol": 0.00}
{"conformer": "3", "shape": "F1-C2-C5-C6 78°; C7-C8-C9-C10 146°; C9-C10-C12-C13 -43°", "relative_energy_kcal_per_mol": 0.00}

### FC(F)(F)c1ccc(/C=C(\Br)C2CC2)cc1

{"conformer": "1", "shape": "F1-C2-C5-C6 23°; C7-C8-C9-C10 -39°; C9-C10-C12-C13 -99°", "relative_energy_kcal_per_mol": 0.00}
{"conformer": "2", "shape": "F1-C2-C5-C6 -7°; C7-C8-C9-C10 42°; C9-C10-C12-C13 99°", "relative_energy_kcal_per_mol": 0.01}

### CC(=O)C(=O)CCC(=O)C1CC1

{"conformer": "1", "shape": "C1-C2-C4-O5 25°; C2-C4-C6-C7 130°; C4-C6-C7-C8 -58°; C6-C7-C8-O9 8°; C7-C8-C10-C11 -145°", "relative_energy_kcal_per_mol": 0.00}
{"conformer": "2", "shape": "C1-C2-C4-O5 -15°; C2-C4-C6-C7 -153°; C4-C6-C7-C8 63°; C6-C7-C8-O9 1°; C7-C8-C10-C11 -149°", "relative_energy_kcal_per_mol": 0.35}
{"conformer": "3", "shape": "C1-C2-C4-O5 29°; C2-C4-C6-C7 39°; C4-C6-C7-C8 44°; C6-C7-C8-O9 -13°; C7-C8-C10-C11 -148°", "relative_energy_kcal_per_mol": 0.65}
{"conformer": "4", "shape": "C1-C2-C4-O5 -28°; C2-C4-C6-C7 -40°; C4-C6-C7-C8 -44°; C6-C7-C8-O9 15°; C7-C8-C10-C11 147°", "relative_energy_kcal_per_mol": 0.66}